Reaction enthalpies from bond strengths (calculated, isolated molecules, 298.15 K, bond dissociation enthalpies in kJ/mol, ±2 kJ/mol)

CSC1CC(=O)N(C(C)C)C1 + [H][H] -> C + CC(C)N1CC(S)CC1=O: ΔH -59.2 kJ/mol
  broken: C-S in CSC1CC(=O)N(C(C)C)C1 310.5, H-H in [H][H] 435.4
  formed: C-H in C 438.0, S-H in CC(C)N1CC(S)CC1=O 367.1

CSC1CC(=O)N(CO)C1 + Cl -> CSC1CC(=O)N(Cl)C1 + CO: ΔH 165.3 kJ/mol
  broken: N-C in CSC1CC(=O)N(CO)C1 399.8, Cl-H in Cl 431.1
  formed: N-Cl in CSC1CC(=O)N(Cl)C1 264.0, C-H in CO 401.6